## Computed reaction thermochemistry (gas phase, 298.15 K, from a machine-learned potential, ±3 kJ/mol)

| reaction | type | reaction enthalpy (kJ/mol) |
| --- | --- | --- |
| CC(C)C1CN(C=O)CCO1 + chlorine, ClCl ⇌ CC(C)C1OCCN(C=O)C1Cl + hydrogen chloride, Cl | chlorination of a saturated carbon | -128.9 |
| CC(C)C1CN(C=O)CCO1 + methane, C ⇌ CC1CN(C=O)CCO1 + propane, CCC | exchange of groups with methane | 15.5 |
| C=CCCC(=O)C=CS + hydrogen, [H][H] ⇌ CCCCC(=O)C=CS | hydrogenation of the C=C bond | -118.1 |
| C=CCCC(=O)C=CS + bromine, BrBr ⇌ C=CCCC(=O)C(Br)C(S)Br | addition of bromine to the C=C bond | -77.4 |
| C1CCNCNCC1 + chlorine, ClCl ⇌ ClC1CCCNCNC1 + hydrogen chloride, Cl | chlorination of a saturated carbon | -137.8 |
| C1CCNCNCC1 + chlorine, ClCl ⇌ ClC1NCCCCCN1 + hydrogen chloride, Cl | chlorination of a saturated carbon | -156.8 |
| CC(O)(O)CC#N ⇌ C=C(O)CC#N + water, O | loss of water | 75.7 |
| CC(O)(O)CC#N + water, O ⇌ CC(O)(O)CC(N)=O | addition of water to the C≡N bond | -86.5 |
| OCc1ccc2nc(S)[nH]c2c1 + chlorine, ClCl ⇌ OCc1ccc2nc(S)[nH]c2c1Cl + hydrogen chloride, Cl | chlorination of the aromatic ring | -124.0 |
| OCc1ccc2nc(S)[nH]c2c1 + nitric acid, O[N+](=O)[O-] ⇌ O=[N+]([O-])c1cc2nc(S)[nH]c2cc1CO + water, O | nitration of the aromatic ring with nitric acid | -125.5 |
| CC(=O)Oc1cc(O)ccn1 + chlorine, ClCl ⇌ CC(=O)Oc1cc(O)cc(Cl)n1 + hydrogen chloride, Cl | chlorination of the aromatic ring | -125.4 |
| CC(=O)Oc1cc(O)ccn1 + methane, C ⇌ ethane, CC + O=COc1cc(O)ccn1 | exchange of groups with methane | 38.9 |
| CC#CC1NC1c1cccs1 + nitric acid, O[N+](=O)[O-] ⇌ CC#CC1NC1c1sccc1[N+](=O)[O-] + water, O | nitration of the aromatic ring with nitric acid | -125.9 |
| CC#CC1NC1c1cccs1 + methane, C ⇌ propyne, C#CC + CC1NC1c1cccs1 | exchange of groups with methane | 20.2 |
| FC1CCCCS1 + chlorine, ClCl ⇌ FC1CCCC(Cl)S1 + hydrogen chloride, Cl | chlorination of a saturated carbon | -116.9 |
| FC1CCCCS1 + hydrogen peroxide, OO ⇌ O=S1CCCCC1F + water, O | oxidation of the sulfur atom with hydrogen peroxide | -207.4 |
| C#CCC(=O)SCS(C)(=O)=O + hydrogen peroxide, OO ⇌ C#CCC(=O)S(=O)CS(C)(=O)=O + water, O | oxidation of the sulfur atom with hydrogen peroxide | -172.2 |
| C#CCC(=O)SCS(C)(=O)=O + hydrogen, [H][H] ⇌ C=CCC(=O)SCS(C)(=O)=O | hydrogenation of the C#C bond to C=C | -179.5 |
| CS(=O)(=O)C1CC(F)C(=O)O1 + chlorine, ClCl ⇌ CS(=O)(=O)C1(Cl)CC(F)C(=O)O1 + hydrogen chloride, Cl | chlorination of a saturated carbon | -112.8 |
| CS(=O)(=O)C1CC(F)C(=O)O1 + chlorine, ClCl ⇌ CS(=O)(=O)C1CC(F)(Cl)C(=O)O1 + hydrogen chloride, Cl | chlorination of a saturated carbon | -109.8 |
| C=CC(OC(C)=N)C(C)C + hydrogen, [H][H] ⇌ CCC(OC(C)=N)C(C)C | hydrogenation of the C=C bond | -130.4 |
| C=CC(OC(C)=N)C(C)C + water, O ⇌ CC(=N)OC(C(C)C)C(C)O | addition of water to the C=C bond | -59.3 |
| CSCOc1cccc(CO)c1 + chlorine, ClCl ⇌ CSCOc1cccc(CO)c1Cl + hydrogen chloride, Cl | chlorination of the aromatic ring | -117.1 |
| CSCOc1cccc(CO)c1 + nitric acid, O[N+](=O)[O-] ⇌ CSCOc1cc(CO)ccc1[N+](=O)[O-] + water, O | nitration of the aromatic ring with nitric acid | -106.8 |